Bond strengths of Nc1cccc(NC(=O)CF)c1, computed (gas phase, 298.15 K, ±0.02 eV)

bond: radicals formed, bond dissociation enthalpy (eV)
- C-N: [NH]c1cccc(N)c1 + O=[C]CF, 3.798
- C-C: Nc1cccc(N[C]=O)c1 + [CH2]F, 3.851
- N-H: [NH]c1cccc(NC(=O)CF)c1 + [H], 3.982
- C-H: Nc1cccc(NC(=O)[CH]F)c1 + [H], 4.129
- N-H: Nc1cccc([N]C(=O)CF)c1 + [H], 4.339
- C-N: [NH2] + O=C(CF)Nc1c[c]ccc1, 4.547
- C-F: [CH2]C(=O)Nc1cccc(N)c1 + [F], 4.695
- C-H: Nc1c[c]cc(NC(=O)CF)c1 + [H], 4.891
- C-H: Nc1[c]ccc(NC(=O)CF)c1 + [H], 4.943
- C-H: Nc1[c]c(NC(=O)CF)ccc1 + [H], 4.945
- C-H: Nc1cc[c]c(NC(=O)CF)c1 + [H], 4.960
- C-N: Nc1c[c]ccc1 + [NH]C(=O)CF, 4.984